Electron affinities of radicals (computed, gas phase, 298.15 K, from a machine-learned potential, ±2 kJ/mol)

radical          anion             electron affinity (kJ/mol)
COC1(F)CC[N]CC1  COC1(F)CC[N-]CC1  100